Calculated positions (Å) and forces (kJ/mol/Å, ±0.9), distorted molecules. Atoms in the order of the SMILES, hydrogens last

**CC(C)(C)C/C(O)=C/F**

Energy above the relaxed shape: 173.0 kJ/mol

atom,x (Å),y (Å),z (Å),Fx (kJ/mol/Å),Fy (kJ/mol/Å),Fz (kJ/mol/Å)
C1,1.299,-0.572,1.806,-406.3,660.6,250.9
C2,0.651,0.132,0.595,-48.5,-275.2,-169.7
C3,1.710,0.316,-0.501,-62.9,550.1,211.4
C4,-0.127,1.363,0.920,112.5,59.9,-6.1
C5,-0.339,-0.903,0.020,-407.1,-161.3,132.6
C6,-1.232,-0.637,-1.236,555.7,-12.0,63.4
O7,-0.396,-0.635,-2.414,-324.7,61.4,13.5
C8,-2.467,-0.235,-1.197,68.5,-26.6,-64.0
F9,-2.994,0.117,-2.343,-145.2,62.5,-165.7
H10,1.976,0.251,2.214,-52.0,-143.5,-2.0
H11,0.395,-0.720,2.552,203.4,-6.0,-105.0
H12,1.766,-1.395,1.571,237.8,-419.1,-105.5
H13,2.432,1.103,-0.025,-63.9,-141.2,-103.2
H14,1.274,0.830,-1.368,16.4,-36.6,13.7
H15,2.196,-0.527,-0.772,144.4,-259.3,-71.3
H16,0.604,2.077,1.298,-30.3,41.2,17.4
H17,-0.910,1.196,1.640,-17.5,-13.2,35.1
H18,-0.566,1.754,0.013,-12.9,22.3,-15.8
H19,-1.223,-1.101,0.881,220.2,38.3,-179.4
H20,0.123,-1.899,-0.109,-0.6,45.7,-2.9
H21,-1.027,-0.325,-3.135,130.2,-60.8,103.7
H22,-3.067,-0.200,-0.363,-117.1,12.7,148.9

**CC(=O)Oc1cccc(/C=C\C2CC2)c1**

Energy above the relaxed shape: 47.3 kJ/mol

atom,x (Å),y (Å),z (Å),Fx (kJ/mol/Å),Fy (kJ/mol/Å),Fz (kJ/mol/Å)
C1,5.347,1.046,1.087,-17.6,-214.0,-384.0
C2,4.064,0.250,0.903,-54.6,160.9,68.6
O3,3.934,-0.869,0.561,39.2,-158.1,-57.6
O4,2.971,1.024,1.217,104.6,75.9,18.2
C5,1.708,0.494,1.158,2.0,98.5,-119.7
C6,1.330,-0.506,1.988,41.5,-107.9,74.9
C7,0.044,-0.982,1.960,-120.1,98.6,-88.8
C8,-0.906,-0.396,1.108,122.9,38.5,22.3
C9,-0.502,0.668,0.286,-82.2,2.3,-149.7
C10,-1.430,1.317,-0.709,-58.0,-123.4,76.9
C11,-2.433,0.698,-1.391,74.9,233.9,1.8
C12,-2.724,-0.698,-1.469,-75.8,-144.6,-29.5
C13,-3.507,-1.228,-2.671,42.4,-25.4,32.4
C14,-4.161,-1.185,-1.333,-104.3,113.0,48.1
C15,0.822,1.093,0.270,-2.1,-25.0,98.3
H16,5.409,1.404,2.029,37.0,103.8,283.6
H17,5.361,1.861,0.360,-13.4,4.6,21.4
H18,6.159,0.346,0.785,-40.2,60.8,61.5
H19,2.066,-0.952,2.631,11.9,-6.7,23.0
H20,-0.282,-1.723,2.631,-14.7,-91.2,66.1
H21,-1.925,-0.708,1.112,-45.7,-17.6,3.2
H22,-1.338,2.384,-0.780,5.5,30.8,-21.7
H23,-3.047,1.369,-2.014,18.1,-38.3,25.0
H24,-1.980,-1.347,-1.066,29.6,-36.7,12.9
H25,-3.782,-0.468,-3.379,-12.7,-2.5,-26.6
H26,-3.228,-2.207,-3.070,-7.7,48.9,9.6
H27,-4.933,-0.376,-1.148,98.4,-111.0,-27.7
H28,-4.356,-2.114,-0.799,15.7,25.9,-17.4
H29,1.145,1.931,-0.320,5.5,6.2,-25.0

**COCNC(=O)[C@@H](N)c1ccc(Cl)cc1**

Energy above the relaxed shape: 62.8 kJ/mol

atom,x (Å),y (Å),z (Å),Fx (kJ/mol/Å),Fy (kJ/mol/Å),Fz (kJ/mol/Å)
C1,0.539,-4.184,-0.777,373.6,42.5,86.6
O2,0.418,-3.474,-1.967,-108.4,151.7,-41.3
C3,-0.378,-2.264,-1.817,126.9,-46.9,98.2
N4,0.300,-1.201,-1.035,70.9,-72.2,-223.7
C5,0.094,-1.001,0.276,35.6,146.4,-100.4
O6,-0.720,-1.585,0.923,-110.5,-103.7,135.2
C7,0.854,0.211,0.835,170.9,-73.8,-55.1
N8,2.111,0.404,0.089,19.0,-52.1,-33.9
C9,0.042,1.439,0.786,-206.0,27.9,132.8
C10,0.113,2.368,-0.245,167.4,-76.9,-154.0
C11,-0.696,3.462,-0.328,-182.5,21.6,201.7
C12,-1.672,3.660,0.704,183.3,-65.6,-137.1
Cl13,-2.667,5.015,0.662,-70.6,93.8,-5.4
C14,-1.767,2.761,1.732,34.7,-126.0,31.8
C15,-0.967,1.614,1.789,121.4,16.5,-90.9
H16,1.159,-5.071,-1.030,-57.4,40.8,19.9
H17,-0.358,-4.482,-0.314,-126.5,-12.9,43.1
H18,1.210,-3.581,-0.021,-138.0,-97.0,-102.2
H19,-0.577,-1.927,-2.826,3.5,11.7,5.3
H20,-1.276,-2.516,-1.263,-23.1,10.3,-6.2
H21,1.086,-0.690,-1.478,-85.1,-45.8,57.9
H22,1.084,-0.060,1.845,-20.9,-3.3,82.9
H23,2.786,-0.342,0.266,-42.1,18.2,4.7
H24,2.566,1.258,0.354,0.0,33.0,14.4
H25,0.849,2.209,-1.086,-78.6,9.1,110.6
H26,-0.652,4.150,-1.124,14.4,60.6,-75.5
H27,-2.477,2.874,2.503,-75.1,38.7,58.6
H28,-1.071,0.877,2.605,3.2,53.7,-58.1

**COC(=O)C/C=C/C(F)(F)F**

Energy above the relaxed shape: 122.1 kJ/mol

atom,x (Å),y (Å),z (Å),Fx (kJ/mol/Å),Fy (kJ/mol/Å),Fz (kJ/mol/Å)
C1,1.583,2.644,-1.981,-57.7,50.5,110.5
O2,0.553,1.587,-1.887,86.5,136.4,73.4
C3,0.356,1.167,-0.622,262.0,226.1,222.4
O4,1.052,1.543,0.367,-216.4,-111.0,-323.7
C5,-0.796,0.252,-0.581,390.4,-322.2,148.5
C6,-0.651,-0.582,0.679,-12.9,163.5,316.3
C7,-0.801,-1.889,0.779,30.0,-77.3,-74.4
C8,-0.831,-2.725,2.028,565.8,357.1,-71.0
F9,-1.910,-3.281,2.154,-458.3,-317.8,79.0
F10,-0.625,-1.929,3.114,15.1,-62.0,-10.7
F11,0.211,-3.651,1.994,-128.6,73.0,24.9
H12,2.508,2.264,-1.581,20.0,-11.8,13.3
H13,1.345,3.622,-1.440,-16.8,-160.3,-46.2
H14,1.687,2.865,-3.010,-4.9,-2.4,-94.2
H15,-1.645,0.776,-0.562,-330.3,183.8,-25.3
H16,-0.654,-0.395,-1.431,-64.2,-12.7,-46.9
H17,-0.450,-0.028,1.726,-54.9,-94.9,-265.6
H18,-0.894,-2.496,-0.105,-25.1,-17.9,-30.1